# Electron affinities of radicals, computed (gas phase, 298.15 K, machine-learned potential, ±0.5 kcal/mol)

radical: anion; electron affinity (kcal/mol)
[CH2]S(=O)(=O)c1cc(Cl)cc(CO)c1: [CH2-]S(=O)(=O)c1cc(Cl)cc(CO)c1; 61.4
CS(=O)(=O)c1cc(Cl)cc(C[O])c1: CS(=O)(=O)c1cc(Cl)cc(C[O-])c1; 63.7
[CH2]C(=O)ON1CCOC(S)C1: [CH2-]C(=O)ON1CCOC(S)C1; 48.9
CC(=O)ON1CCOC([S])C1: CC(=O)ON1CCOC([S-])C1; 61.5
[O]Cc1c[nH]c(O)n1: [O-]Cc1c[nH]c(O)n1; 43.7
OCC1=C[N]C(O)=N1: OCc1c[n-]c(O)n1; 57.6
[O]c1nc(CO)c[nH]1: [O-]c1nc(CO)c[nH]1; 52.5
CCC[N]C(=O)C(N)N: CCC[N-]C(=O)C(N)N; 68.5
CCCNC(=O)[C](N)N: CCCNC(=O)[C-](N)N; 17.4
CCCNC(=O)C([NH])N: CCCNC(=O)C([NH-])N; 38.6
[CH2]S(=O)(=O)C(=C)COC=C[N+](=O)[O-]: C=C(COC=C[N+](=O)[O-])S([CH2-])(=O)=O; 66.2
O=S(=O)([N]CCO)c1cccc(C2CC2)c1: O=S(=O)([N-]CCO)c1cccc(C2CC2)c1; 78.6
C=CO[C](C=CC(C)C)S(C)(=O)=O: C=CO[C-](C=CC(C)C)S(C)(=O)=O; 46.0
[CH2]S(=O)(=O)C(C=CC(C)C)OC=C: C=COC(C=CC(C)C)S([CH2-])(=O)=O; 58.9
[O]B(O)CF: [O-]B(O)CF; 75.1
[CH2]C(=O)OCC(=O)S: [CH2-]C(=O)OCC(=O)S; 56.6
CC(=O)O[CH]C(=O)S: CC(=O)O[CH-]C(=O)S; 53.1
CC(=O)OCC(=O)[S]: CC(=O)OCC(=O)[S-]; 74.5